# Calculated conformers of COc1cc(Oc2ccccc2)c(C(N)=O)c([N+](=O)[O-])c1 (gas phase, atoms numbered as in the SMILES, hydrogens last, from a machine-learned potential, ±0.1 kcal/mol)

| conformer | shape | energy above the lowest (kcal/mol) |
| --- | --- | --- |
| 1 | C1-O2-C3-C4 0°; C4-C5-O6-C7 -100°; C5-O6-C7-C8 -2°; C5-C13-C14-N15 51°; C13-C14-N15-H31 -172° | 0.00 |
| 2 | C1-O2-C3-C4 178°; C4-C5-O6-C7 -14°; C5-O6-C7-C8 104°; C5-C13-C14-N15 50°; C13-C14-N15-H31 -171° | 0.04 |
| 3 | C1-O2-C3-C4 -180°; C4-C5-O6-C7 35°; C5-O6-C7-C8 52°; C5-C13-C14-N15 -51°; C13-C14-N15-H31 171° | 0.05 |
| 4 | C1-O2-C3-C4 2°; C4-C5-O6-C7 -56°; C5-O6-C7-C8 147°; C5-C13-C14-N15 49°; C13-C14-N15-H31 -17° | 0.20 |
| 5 | C1-O2-C3-C4 -1°; C4-C5-O6-C7 41°; C5-O6-C7-C8 -131°; C5-C13-C14-N15 -49°; C13-C14-N15-H31 172° | 0.20 |